**Reaction energies, computed (isolated molecules, 298.15 K, ±0.6 kcal/mol)**

{"reaction": "Nc1cnc(CO)nn1 + ClCl (chlorine) -> Nc1cnc(C(O)Cl)nn1 + Cl (hydrogen chloride)", "delta_h_kcal_per_mol": -32.1, "delta_g_kcal_per_mol": -31.3}
{"reaction": "Nc1cnc(CO)nn1 + O[N+](=O)[O-] (nitric acid) -> Nc1nnc(CO)nc1[N+](=O)[O-] + O (water)", "delta_h_kcal_per_mol": -26.0, "delta_g_kcal_per_mol": -24.8}
{"reaction": "Nc1cnc(CO)nn1 + ClCl (chlorine) -> Nc1nnc(CO)nc1Cl + Cl (hydrogen chloride)", "delta_h_kcal_per_mol": -31.7, "delta_g_kcal_per_mol": -31.1}
{"reaction": "Nc1cnc(CO)nn1 -> Nc1cnc(C=O)nn1 + [H][H] (hydrogen)", "delta_h_kcal_per_mol": 20.9, "delta_g_kcal_per_mol": 12.2}
{"reaction": "Nc1cnc(CO)nn1 + C (methane) -> CO (methanol) + Cc1ncc(N)nn1", "delta_h_kcal_per_mol": 5.6, "delta_g_kcal_per_mol": 3.3}